# Computed interaction energies (gas phase, molecules kept rigid in the shapes that they have in contact, zero with the same shapes far apart, ±0.4 kJ/mol)

## [Cl-] and C[N+](=O)[O-], Cl···C

distance (Å)  energy (kJ/mol)
2.69          -52.1
2.89          -64.2
3.09          -67.1
3.29          -65.3
3.49          -61.5
3.79          -54.5
4.09          -47.8
4.59          -38.5
5.09          -31.5
6.09          -21.8
7.09          -15.9
9.09          -9.9

## C=C[C@@H]1C[C@@H]1O and CC(C)=O, H···O

distance (Å)  energy (kJ/mol)
1.48          -15.9
1.68          -34.0
1.88          -37.8
2.08          -35.8
2.28          -31.6
2.58          -24.9
2.88          -19.1
3.38          -12.2
3.88          -7.9
4.88          -3.6
5.88          -1.8
7.88          -0.7

## CNC and [H][H], N···H

distance (Å)  energy (kJ/mol)
2.16          -1.9
2.36          -4.7
2.56          -5.4
2.76          -5.0
2.96          -4.3
3.26          -3.2
3.56          -2.2
4.06          -1.2
4.56          -0.7
5.56          -0.2
6.56          -0.1
8.56          0.0

## C#CC=C=O and OC=O, C···H

distance (Å)  energy (kJ/mol)
1.89          -11.5
2.09          -25.4
2.29          -28.5
2.49          -26.8
2.69          -23.2
2.99          -17.4
3.29          -12.6
3.79          -7.3
4.29          -4.3
5.29          -1.6
6.29          -0.7
8.29          -0.2

## S and CC(=O)O, S···H

distance (Å)  energy (kJ/mol)
2.02          -11.0
2.22          -21.0
2.42          -23.3
2.62          -22.1
2.82          -19.4
3.12          -14.9
3.42          -11.0
3.92          -6.6
4.42          -4.1
5.42          -1.7
6.42          -0.8
8.42          -0.3

## C=C and c1ccoc1, C···O

distance (Å)  energy (kJ/mol)
3.02          -2.7
3.22          -8.2
3.42          -9.4
3.62          -8.8
3.82          -7.5
4.12          -5.6
4.42          -4.0
4.92          -2.3
5.42          -1.3
6.42          -0.5
7.42          -0.3
9.42          -0.1